Effects of one substituent, calculated (isolated molecules, 298.15 K, from a machine-learned potential, ±0.6 kcal/mol)

Bond dissociation enthalpy:

{"substituent": "dimethylamino", "molecule": "CCc1ccc(N(C)C)cn1", "product": "CCc1c[c]c(N(C)C)cn1 + [H]", "bond_dissociation_enthalpy_kcal_per_mol": 110.6}
{"substituent": "carbamoyl", "molecule": "CCc1ccc(C(N)=O)cn1", "product": "CCc1c[c]c(C(N)=O)cn1 + [H]", "bond_dissociation_enthalpy_kcal_per_mol": 110.6}
{"substituent": "ethyl", "molecule": "CCc1ccc(CC)nc1", "product": "CCc1[c]cc(CC)nc1 + [H]", "bond_dissociation_enthalpy_kcal_per_mol": 111.5}
{"substituent": "acetyl", "molecule": "CCc1ccc(C(C)=O)cn1", "product": "CCc1c[c]c(C(C)=O)cn1 + [H]", "bond_dissociation_enthalpy_kcal_per_mol": 111.6}
{"substituent": "aminomethyl", "molecule": "CCc1ccc(CN)cn1", "product": "CCc1c[c]c(CN)cn1 + [H]", "bond_dissociation_enthalpy_kcal_per_mol": 111.8}
{"substituent": "mercapto", "molecule": "CCc1ccc(S)cn1", "product": "CCc1c[c]c(S)cn1 + [H]", "bond_dissociation_enthalpy_kcal_per_mol": 112.3}
{"substituent": "hydroxymethyl", "molecule": "CCc1ccc(CO)cn1", "product": "CCc1c[c]c(CO)cn1 + [H]", "bond_dissociation_enthalpy_kcal_per_mol": 112.4}
{"substituent": "ethynyl", "molecule": "C#Cc1ccc(CC)nc1", "product": "C#Cc1[c]cc(CC)nc1 + [H]", "bond_dissociation_enthalpy_kcal_per_mol": 113.1}
{"substituent": "chloro", "molecule": "CCc1ccc(Cl)cn1", "product": "CCc1c[c]c(Cl)cn1 + [H]", "bond_dissociation_enthalpy_kcal_per_mol": 113.7}
{"substituent": "cyano", "molecule": "CCc1ccc(C#N)cn1", "product": "CCc1c[c]c(C#N)cn1 + [H]", "bond_dissociation_enthalpy_kcal_per_mol": 113.7}
{"substituent": "fluoro", "molecule": "CCc1ccc(F)cn1", "product": "CCc1c[c]c(F)cn1 + [H]", "bond_dissociation_enthalpy_kcal_per_mol": 114.4}
{"substituent": "nitro", "molecule": "CCc1ccc([N+](=O)[O-])cn1", "product": "CCc1c[c]c([N+](=O)[O-])cn1 + [H]", "bond_dissociation_enthalpy_kcal_per_mol": 115.0}

Deprotonation enthalpy:

{"substituent": "carboxy", "molecule": "CC(=O)OC(=O)CCC(=O)C(=O)O", "product": "CC(=O)OC(=O)C[CH-]C(=O)C(=O)O", "deprotonation_enthalpy_kcal_per_mol": 326.9}
{"substituent": "methylsulfonyl", "molecule": "CC(=O)OC(=O)CCC(=O)S(C)(=O)=O", "product": "CC(=O)OC(=O)C[CH-]C(=O)S(C)(=O)=O", "deprotonation_enthalpy_kcal_per_mol": 329.0}
{"substituent": "cyano", "molecule": "CC(=O)OC(=O)CCC(=O)C#N", "product": "CC(=O)OC(=O)C[CH-]C(=O)C#N", "deprotonation_enthalpy_kcal_per_mol": 329.5}
{"substituent": "4-cyanophenyl", "molecule": "CC(=O)OC(=O)CCC(=O)c1ccc(C#N)cc1", "product": "CC(=O)OC(=O)C[CH-]C(=O)c1ccc(C#N)cc1", "deprotonation_enthalpy_kcal_per_mol": 337.1}
{"substituent": "difluoromethyl", "molecule": "CC(=O)OC(=O)CCC(=O)C(F)F", "product": "CC(=O)OC(=O)C[CH-]C(=O)C(F)F", "deprotonation_enthalpy_kcal_per_mol": 338.6}
{"substituent": "allyl", "molecule": "C=CCC(=O)CCC(=O)OC(C)=O", "product": "C=CCC(=O)[CH-]CC(=O)OC(C)=O", "deprotonation_enthalpy_kcal_per_mol": 348.9}
{"substituent": "H", "molecule": "CC(=O)OC(=O)CCC=O", "product": "CC(=O)OC(=O)C[CH-]C=O", "deprotonation_enthalpy_kcal_per_mol": 348.9}
{"substituent": "tert-butyl", "molecule": "CC(=O)OC(=O)CCC(=O)C(C)(C)C", "product": "CC(=O)OC(=O)C[CH-]C(=O)C(C)(C)C", "deprotonation_enthalpy_kcal_per_mol": 349.8}
{"substituent": "methyl", "molecule": "CC(=O)CCC(=O)OC(C)=O", "product": "CC(=O)[CH-]CC(=O)OC(C)=O", "deprotonation_enthalpy_kcal_per_mol": 351.7}